Computed acidities (isolated molecules, 298.15 K, from a machine-learned potential, ±0.5 kcal/mol):

**C#Cc1nc(OC(C)=O)co1**

ion formed,atom,deprotonation enthalpy (kcal/mol)
C#Cc1nc(OC([CH2-])=O)co1,C,357.2
[C-]#Cc1nc(OC(C)=O)co1,C,359.1

**C#Cc1nc(OC)co1**

ion formed,atom,deprotonation enthalpy (kcal/mol)
[C-]#Cc1nc(OC)co1,C,361.5

**C#Cc1nc(SC)co1**

ion formed,atom,deprotonation enthalpy (kcal/mol)
[C-]#Cc1nc(SC)co1,C,359.3

**C#Cc1nc([N+](=O)[O-])co1**

ion formed,atom,deprotonation enthalpy (kcal/mol)
[C-]#Cc1nc([N+](=O)[O-])co1,C,350.1

**C=Cc1coc(C(=O)O)n1**

ion formed,atom,deprotonation enthalpy (kcal/mol)
C=Cc1coc(C(=O)[O-])n1,O,334.3

**C=Cc1coc(C(N)=O)n1**

ion formed,atom,deprotonation enthalpy (kcal/mol)
C=Cc1coc(C([NH-])=O)n1,N,354.1